Isomers (calculated, isolated molecules, 298.15 K):

**C11H12ClNO (±1 kJ/mol)**

isomer	relative enthalpy (kJ/mol)
OCC/C=C/C=N/c1ccc(Cl)cc1	0.0
OCC/C=C\C=N\c1ccc(Cl)cc1	4.2
OCC/C=C/C=N\c1ccc(Cl)cc1	11.4
OCC/C=C\C=N/c1ccc(Cl)cc1	18.5

**C12H22N2OSSi (±3 kJ/mol)**

isomer	relative enthalpy (kJ/mol)
C[Si](C)(C)[C@H]1CCCCC[C@H]1Sc1ncno1	0.0
CNC[Si](C)(C)[C@H]1C[C@H](NO)Cc2cscc21	77.9

**C6H11N (±0.7 kJ/mol)**

isomer	relative enthalpy (kJ/mol)
C1C[C@@H]2CNC[C@H]12	0.0
C1C[C@H]2CNC[C@H]12	97.2

**C10H11NO2 (±1 kJ/mol)**

isomer	relative enthalpy (kJ/mol)
COC(=O)/C=C(\C)c1ccncc1	0.0
COC(=O)/C=C(/C)c1ccncc1	8.3

**C8H11FO2 (±2 kJ/mol)**

isomer	relative enthalpy (kJ/mol)
CC(=O)C/C=C/[C@H](C=O)CF	0.0
C=CC/C=C/C(=O)OCCF	2.7

**C5H3BrO3 (±1.7 kJ/mol)**

isomer	relative enthalpy (kJ/mol)
O=C(O)c1ccc(Br)o1	0.0
O=C(O)c1cocc1Br	2.7